Computed deprotonation enthalpies (gas phase, 298.15 K, ±2 kJ/mol)

CCC1CCC(CC(=O)O)C1=O

| ion formed | atom | deprotonation enthalpy (kJ/mol) |
| --- | --- | --- |
| CCC1CCC(CC(=O)[O-])C1=O | O | 1417.5 |
| CCC1CC[C-](CC(=O)O)C1=O | C | 1424.6 |
| CCC1CCC([CH-]C(=O)O)C1=O | C | 1517.1 |

C=Cc1cnc(C)c(S(=O)(=O)CC#N)c1N(C)C

| ion formed | atom | deprotonation enthalpy (kJ/mol) |
| --- | --- | --- |
| C=Cc1cnc(C)c(S(=O)(=O)[CH-]C#N)c1N(C)C | C | 1395.0 |

COC(=O)C1C=C(c2ccco2)C1

| ion formed | atom | deprotonation enthalpy (kJ/mol) |
| --- | --- | --- |
| COC(=O)[C-]1C=C(c2ccco2)C1 | C | 1495.4 |

CC(=O)OCC(=O)OC(=O)CC(N)=O

| ion formed | atom | deprotonation enthalpy (kJ/mol) |
| --- | --- | --- |
| CC(=O)OCC(=O)OC(=O)[CH-]C(N)=O | C | 1372.0 |
| CC(=O)O[CH-]C(=O)OC(=O)CC(N)=O | C | 1433.1 |
| CC(=O)OCC(=O)OC(=O)CC([NH-])=O | N | 1441.5 |
| [CH2-]C(=O)OCC(=O)OC(=O)CC(N)=O | C | 1512.0 |

C=C(C=CCC(=O)O)c1ccc(Cl)cc1

| ion formed | atom | deprotonation enthalpy (kJ/mol) |
| --- | --- | --- |
| C=C(C=CCC(=O)[O-])c1ccc(Cl)cc1 | O | 1409.4 |
| C=C(C=C[CH-]C(=O)O)c1ccc(Cl)cc1 | C | 1432.7 |

COCNS(=O)(=O)c1cccc(CO)c1

| ion formed | atom | deprotonation enthalpy (kJ/mol) |
| --- | --- | --- |
| COC[N-]S(=O)(=O)c1cccc(CO)c1 | N | 1410.9 |
| COCNS(=O)(=O)c1cccc(C[O-])c1 | O | 1498.6 |